# Geometry (calculated, gas phase, Å, at the energy minimum)

## C=CO[C@H](/C=C\[Si](C)(C)C)C(F)(F)F, C9H15F3OSi

Rotational constants (GHz): 0.793, 0.436, 0.340

29
C=CO[C@H](/C=C\[Si](C)(C)C)C(F)(F)F C9H15F3OSi
H 3.90 -0.64 -1.44
H -3.80 -0.92 0.11
H -0.85 1.83 -1.45
H -2.24 -0.15 -3.02
C 3.46 0.53 0.21
H -0.61 -1.71 1.30
C -1.78 -0.96 -2.46
H 1.01 2.51 -0.19
H 1.16 -0.32 0.95
F 1.34 0.45 3.40
C 0.58 1.52 -0.02
H 2.10 -0.53 -1.03
C 1.28 0.76 1.06
H 0.29 -2.14 -0.17
C -0.70 -1.90 0.23
H -1.33 -2.78 0.10
Si -1.50 -0.47 -0.68
C -3.13 -0.06 0.13
O 2.65 1.09 1.15
F -0.58 0.76 2.49
H -3.63 0.77 -0.38
H -2.99 0.23 1.17
C -0.48 1.11 -0.72
H -0.84 -1.21 -2.95
C 0.71 1.11 2.43
C 3.12 -0.26 -0.80
H -2.43 -1.83 -2.52
H 4.49 0.81 0.41
F 0.79 2.41 2.70

## C=CO[C@H](/C=C\[Si](C)(C)C)C1CCC1, C12H22OSi

Rotational constants (GHz): 0.798, 0.396, 0.313

36
C=CO[C@H](/C=C\[Si](C)(C)C)C1CCC1 C12H22OSi
H -3.06 -1.84 -0.30
H -1.05 0.07 -1.56
H 2.14 2.15 -1.93
H -0.77 2.10 1.86
H 0.51 4.32 0.26
C -0.06 -2.62 1.86
C 1.27 1.68 -1.48
H 2.80 1.24 2.19
C 2.78 1.13 1.10
C -0.91 0.19 1.12
C -0.29 1.37 1.20
C -2.61 -1.86 -2.44
H -3.20 -2.76 -2.62
H 1.44 -2.48 3.27
H 1.30 0.61 -1.73
H -2.75 -1.18 -3.28
H -0.94 -2.98 -1.59
C -1.12 -2.04 -2.10
H 2.82 0.07 0.87
Si 1.28 1.97 0.37
C -2.79 -1.14 -1.09
H -0.38 -3.61 2.17
H -1.82 -0.00 1.68
C -0.51 -0.95 0.22
H 0.38 2.11 -1.95
H -0.39 -1.92 -2.90
H 3.69 1.59 0.71
C 0.94 -1.98 2.46
H 2.27 4.23 0.26
C 1.37 3.80 0.69
H 1.26 -0.98 2.20
C -1.27 -0.89 -1.09
H -3.45 -0.28 -1.05
H 0.57 -0.92 0.03
O -0.82 -2.21 0.82
H 1.38 4.02 1.76